# Bond strengths (computed, isolated molecules, 298.15 K, machine-learned potential, ±2 kJ/mol)

## CC(C)(C)c1cccc(NCCO)c1

bond	radicals formed	bond dissociation enthalpy (kJ/mol)
C-C	methyl radical ([CH3]) + C[C](C)c1cccc(NCCO)c1	317
C-C	tert-butyl radical (C[C](C)C) + OCCNc1c[c]ccc1	410
C-N	CC(C)(C)c1c[c]ccc1 + [NH]CCO	416
C-N	CC(C)(C)c1cccc([NH])c1 + [CH2]CO	309
C-C	[CH2]Nc1cccc(C(C)(C)C)c1 + [CH2]O	329
C-O	[CH2]CNc1cccc(C(C)(C)C)c1 + hydroxyl radical ([OH])	399
C-H	[CH2]C(C)(C)c1cccc(NCCO)c1 + hydrogen atom ([H])	427
C-H	CC(C)(C)c1[c]ccc(NCCO)c1 + hydrogen atom ([H])	470
C-H	CC(C)(C)c1c[c]cc(NCCO)c1 + hydrogen atom ([H])	469
C-H	CC(C)(C)c1cc[c]c(NCCO)c1 + hydrogen atom ([H])	472
N-H	CC(C)(C)c1cccc([N]CCO)c1 + hydrogen atom ([H])	370
C-H	CC(C)(C)c1cccc(N[CH]CO)c1 + hydrogen atom ([H])	375
C-H	CC(C)(C)c1cccc(NC[CH]O)c1 + hydrogen atom ([H])	392
O-H	CC(C)(C)c1cccc(NCC[O])c1 + hydrogen atom ([H])	441
C-H	CC(C)(C)c1[c]c(NCCO)ccc1 + hydrogen atom ([H])	462

## CC(C)(C)c1cccc(NCCl)c1

bond	radicals formed	bond dissociation enthalpy (kJ/mol)
C-C	methyl radical ([CH3]) + C[C](C)c1cccc(NCCl)c1	318
C-C	tert-butyl radical (C[C](C)C) + ClCNc1c[c]ccc1	413
C-N	CC(C)(C)c1c[c]ccc1 + [NH]CCl	431
C-N	CC(C)(C)c1cccc([NH])c1 + [CH2]Cl	313
C-Cl	[CH2]Nc1cccc(C(C)(C)C)c1 + chlorine atom ([Cl])	330
C-H	[CH2]C(C)(C)c1cccc(NCCl)c1 + hydrogen atom ([H])	429
C-H	CC(C)(C)c1[c]ccc(NCCl)c1 + hydrogen atom ([H])	470
C-H	CC(C)(C)c1c[c]cc(NCCl)c1 + hydrogen atom ([H])	470
C-H	CC(C)(C)c1cc[c]c(NCCl)c1 + hydrogen atom ([H])	475
N-H	CC(C)(C)c1cccc([N]CCl)c1 + hydrogen atom ([H])	385
C-H	CC(C)(C)c1cccc(N[CH]Cl)c1 + hydrogen atom ([H])	398
C-H	CC(C)(C)c1[c]c(NCCl)ccc1 + hydrogen atom ([H])	466

## CC(C)(C)c1cccc(NCN)c1

bond	radicals formed	bond dissociation enthalpy (kJ/mol)
C-C	methyl radical ([CH3]) + C[C](C)c1cccc(NCN)c1	318
C-C	tert-butyl radical (C[C](C)C) + NCNc1c[c]ccc1	411
C-N	CC(C)(C)c1c[c]ccc1 + [NH]CN	419
C-N	CC(C)(C)c1cccc([NH])c1 + [CH2]N	288
C-N	[CH2]Nc1cccc(C(C)(C)C)c1 + amino radical ([NH2])	335
C-H	[CH2]C(C)(C)c1cccc(NCN)c1 + hydrogen atom ([H])	428
C-H	CC(C)(C)c1[c]ccc(NCN)c1 + hydrogen atom ([H])	470
C-H	CC(C)(C)c1c[c]cc(NCN)c1 + hydrogen atom ([H])	469
C-H	CC(C)(C)c1cc[c]c(NCN)c1 + hydrogen atom ([H])	471
N-H	CC(C)(C)c1cccc([N]CN)c1 + hydrogen atom ([H])	370
C-H	CC(C)(C)c1cccc(N[CH]N)c1 + hydrogen atom ([H])	380
N-H	CC(C)(C)c1cccc(NC[NH])c1 + hydrogen atom ([H])	424
C-H	CC(C)(C)c1[c]c(NCN)ccc1 + hydrogen atom ([H])	463

## CC(C)(C)c1cccc(NCS(C)(=O)=O)c1

bond	radicals formed	bond dissociation enthalpy (kJ/mol)
C-C	methyl radical ([CH3]) + C[C](C)c1cccc(NCS(C)(=O)=O)c1	318
C-C	tert-butyl radical (C[C](C)C) + CS(=O)(=O)CNc1c[c]ccc1	413
C-N	CC(C)(C)c1c[c]ccc1 + CS(=O)(=O)C[NH]	427
C-N	CC(C)(C)c1cccc([NH])c1 + [CH2]S(C)(=O)=O	320
C-S	[CH2]Nc1cccc(C(C)(C)C)c1 + C[S](=O)=O	268
C-S	CC(C)(C)c1cccc(NC[S](=O)=O)c1 + methyl radical ([CH3])	284
C-H	[CH2]C(C)(C)c1cccc(NCS(C)(=O)=O)c1 + hydrogen atom ([H])	427
C-H	CC(C)(C)c1[c]ccc(NCS(C)(=O)=O)c1 + hydrogen atom ([H])	470
C-H	CC(C)(C)c1c[c]cc(NCS(C)(=O)=O)c1 + hydrogen atom ([H])	470
C-H	CC(C)(C)c1cc[c]c(NCS(C)(=O)=O)c1 + hydrogen atom ([H])	471
N-H	CC(C)(C)c1cccc([N]CS(C)(=O)=O)c1 + hydrogen atom ([H])	370
C-H	CC(C)(C)c1cccc(N[CH]S(C)(=O)=O)c1 + hydrogen atom ([H])	368
C-H	[CH2]S(=O)(=O)CNc1cccc(C(C)(C)C)c1 + hydrogen atom ([H])	436
C-H	CC(C)(C)c1[c]c(NCS(C)(=O)=O)ccc1 + hydrogen atom ([H])	463